Heats of reaction, computed (gas phase, 298.15 K, machine-learned potential, ±0.7 kcal/mol)

reaction	type	heat of reaction (kcal/mol)	Gibbs energy of reaction (kcal/mol)
CC(O)(O)c1ccc(Cl)c([N+](=O)[O-])c1 + water, O -> CC(O)(O)c1ccc(Cl)cc1 + nitric acid, O[N+](=O)[O-]	reverse of the nitration of the aromatic ring with nitric acid	23.4	21.9
CC(O)(O)c1ccc(Cl)cc1Cl + hydrogen chloride, Cl -> CC(O)(O)c1ccc(Cl)cc1 + chlorine, ClCl	reverse of the chlorination of the aromatic ring	25.4	24.6
CC(O)O + Cc1ccc(Cl)cc1 -> CC(O)(O)c1ccc(Cl)cc1 + methane, C	reverse of the exchange of groups with methane	-6.1	-2.9
ethane, CC + OC(O)c1ccc(Cl)cc1 -> CC(O)(O)c1ccc(Cl)cc1 + methane, C	reverse of the exchange of groups with methane	-8.4	-7.1
OC(O)(CCl)c1ccc(F)cc1 + hydrogen chloride, Cl -> CC(O)(O)c1ccc(F)cc1 + chlorine, ClCl	reverse of the chlorination of a saturated carbon	27.9	27.2
CC(O)(O)c1ccc(F)c([N+](=O)[O-])c1 + water, O -> CC(O)(O)c1ccc(F)cc1 + nitric acid, O[N+](=O)[O-]	reverse of the nitration of the aromatic ring with nitric acid	23.3	21.9
C=C(O)c1ccc(F)cc1 + water, O -> CC(O)(O)c1ccc(F)cc1	reverse of the loss of water	-15.4	-3.9
CC(O)(O)c1ccc(F)c(Cl)c1 + hydrogen chloride, Cl -> CC(O)(O)c1ccc(F)cc1 + chlorine, ClCl	reverse of the chlorination of the aromatic ring	26.7	26.1